Calculated positions (Å) and forces (kJ/mol/Å, ±0.9), distorted molecules. Atoms in the order of the SMILES, hydrogens last

**CC(=O)O/C=C\[C@H]1C[C@H]1F**

Energy above the relaxed shape: 26.2 kJ/mol

atom	x (Å)	y (Å)	z (Å)	Fx (kJ/mol/Å)	Fy (kJ/mol/Å)	Fz (kJ/mol/Å)
C1	0.978	2.436	-2.386	1.9	1.2	0.2
C2	0.701	2.429	-0.915	0.3	-2.7	-3.3
O3	0.783	3.370	-0.177	0.5	3.1	2.0
O4	0.338	1.180	-0.513	-0.8	-0.9	0.3
C5	0.071	1.008	0.834	0.8	11.0	17.7
C6	-0.289	-0.187	1.292	3.6	-36.1	-116.8
C7	-0.442	-1.377	0.375	-64.0	-85.8	624.1
C8	0.030	-2.732	1.006	-28.7	43.5	-71.8
C9	-1.418	-2.446	0.892	46.7	24.2	-64.7
F10	-2.102	-2.232	2.056	12.5	18.9	-18.1
H11	1.257	3.437	-2.693	-0.8	-1.2	-0.2
H12	0.094	2.106	-2.927	-1.1	0.1	-0.5
H13	1.782	1.737	-2.607	-0.3	0.3	0.0
H14	0.180	1.892	1.441	1.7	1.3	-1.7
H15	-0.489	-0.268	2.351	-3.6	-19.6	-9.8
H16	-0.357	-1.239	-0.604	32.0	48.3	-365.9
H17	0.479	-3.437	0.324	-5.7	-14.0	7.0
H18	0.437	-2.716	2.006	7.1	20.1	-5.6
H19	-2.030	-2.948	0.158	-2.0	-11.8	6.9

**Nc1ccnc(OC(F)(F)F)n1**

Energy above the relaxed shape: 71.4 kJ/mol

atom	x (Å)	y (Å)	z (Å)	Fx (kJ/mol/Å)	Fy (kJ/mol/Å)	Fz (kJ/mol/Å)
N1	-2.550	-0.404	-1.490	-0.8	-2.6	0.2
C2	-1.441	-0.465	-0.714	1.6	1.7	-0.9
C3	-1.114	-1.612	0.033	1.5	1.3	0.3
C4	0.060	-1.562	0.742	-2.2	-4.2	0.1
N5	0.875	-0.492	0.746	4.8	-8.4	3.3
C6	0.446	0.508	0.013	10.9	33.3	-2.2
O7	1.194	1.655	-0.052	-103.8	19.3	-16.0
C8	2.355	1.755	0.652	-554.4	537.3	227.4
F9	2.830	2.964	0.399	-17.6	117.1	3.9
F10	3.153	0.974	0.320	724.0	-727.8	-306.5
F11	2.174	1.648	1.959	-55.8	38.2	93.1
N12	-0.652	0.610	-0.718	-7.3	-6.6	-2.8
H13	-3.280	-1.078	-1.363	0.5	1.3	0.3
H14	-2.797	0.495	-1.861	0.1	0.7	0.3
H15	-1.747	-2.485	0.041	-0.8	-1.7	0.3
H16	0.384	-2.404	1.339	-0.7	1.0	-0.6

**O=C1N[C@H](CF)[C@@H]1C(F)F**

Energy above the relaxed shape: 429.4 kJ/mol

atom	x (Å)	y (Å)	z (Å)	Fx (kJ/mol/Å)	Fy (kJ/mol/Å)	Fz (kJ/mol/Å)
O1	-2.483	0.444	1.171	-1065.9	192.9	1034.0
C2	-1.687	0.333	0.445	859.0	529.3	84.8
N3	-1.604	-0.309	-0.551	657.9	-463.8	-1101.6
C4	-0.147	0.154	-0.936	10.5	-259.9	141.9
C5	0.906	-1.008	-1.180	-173.7	-287.5	569.9
F6	0.640	-1.765	-2.262	-17.6	53.2	-152.6
C7	-0.198	1.026	0.321	53.3	-839.3	218.8
C8	0.688	0.560	1.508	64.0	-159.4	132.1
F9	2.020	0.649	1.405	187.7	229.1	-170.1
F10	0.744	-0.815	1.769	-259.6	2.9	-1.4
H11	-2.139	-0.759	-1.208	-206.1	-123.3	-82.9
H12	-0.020	0.702	-1.775	-70.3	189.8	-279.3
H13	1.950	-0.750	-1.056	6.6	53.7	-62.4
H14	0.752	-1.900	-0.249	40.8	279.0	-216.9
H15	-0.132	1.977	0.405	13.4	628.4	-68.4
H16	0.526	1.090	2.462	-100.1	-25.4	-45.8